Geometry and vibrations of O/C(=C\CCl)Cc1ccncc1, C9H10ClNO (calculated, isolated molecules, Å, at the energy minimum)

22
C9H10ClNO
C -1.688 -2.602 0.044
C -1.597 -0.208 1.304
H -1.057 -1.570 -1.729
H -1.578 0.724 1.853
Cl 3.487 2.421 0.434
N -2.013 -2.575 1.339
H -1.737 -3.570 -0.437
H 3.373 0.770 -1.217
O 0.964 2.319 -1.515
C -1.258 -0.243 -0.044
H -1.318 1.873 -0.348
C -1.308 -1.479 -0.681
H 1.226 -0.295 0.540
C 0.651 1.239 -0.753
H -2.232 -1.375 2.992
C -1.963 -1.386 1.944
H 3.599 0.071 0.393
H 1.831 2.653 -1.253
C 1.560 0.516 -0.087
C 3.020 0.778 -0.189
H -1.134 0.944 -1.819
C -0.828 0.994 -0.772

Vibrational wavenumbers, cm⁻¹: 28, 38, 69, 94, 121, 200, 239, 332, 335, 368, 384, 489, 505, 571, 604, 649, 677, 679, 755, 778, 808, 852, 875, 886, 948, 977, 981, 1004, 1009, 1091, 1092, 1105, 1161, 1192, 1220, 1237, 1246, 1275, 1290, 1327, 1357, 1370, 1422, 1446, 1482, 1497, 1534, 1612, 1652, 1722, 3042, 3084, 3089, 3169, 3172, 3173, 3190, 3193, 3219, 3738
Zero-point energy: 4.752 eV
Entropy at 298.15 K (vibrations below 60 cm^-1 counted as 60): 447.7 J/(mol K)
Rotational constants (GHz): 1.777, 0.367, 0.346